**Enthalpies of isomers (calculated, isolated molecules, 298.15 K, ±1 kJ/mol)**

**C12H17NO2**

| isomer | enthalpy above the lowest of these (kJ/mol) |
| --- | --- |
| COc1ccc(/C=C\OCN(C)C)cc1 | 0 |
| COc1ccc(/C=C/OCN(C)C)cc1 | 3 |

**C10H18OS**

| isomer | enthalpy above the lowest of these (kJ/mol) |
| --- | --- |
| C1CC[C@H]2CCSCC[C@H]2OC1 | 0 |
| C1CC[C@H]2CCSCC[C@@H]2OC1 | 0 |